# Deprotonation enthalpies, computed (gas phase, 298.15 K, ±1.9 kJ/mol)

## CC1CCC(C(N)=O)C1

{"ion_formed": "CC1CCC(C([NH-])=O)C1", "atom": "N", "deprotonation_enthalpy_kj_per_mol": 1505}
{"ion_formed": "CC1CC[C-](C(N)=O)C1", "atom": "C", "deprotonation_enthalpy_kj_per_mol": 1567}

## CC(C)CC(C)CN

{"ion_formed": "CC(C)CC(C)C[NH-]", "atom": "N", "deprotonation_enthalpy_kj_per_mol": 1654}

## SN1C=CNC=C1

{"ion_formed": "[S-]N1C=CNC=C1", "atom": "S", "deprotonation_enthalpy_kj_per_mol": 1451}